# Bond dissociation enthalpy by substituent, computed (gas phase, 298.15 K, ±0.02 eV)

substituent: molecule; product; bond dissociation enthalpy (eV)
acetoxy: CC(=O)OCC(O)COC(C)=O; [CH2]OC(C)=O + CC(=O)OC[CH]O; 3.567
amino: CC(=O)OCC(O)CN; [CH2]OC(C)=O + NC[CH]O; 3.668
chloro: CC(=O)OCC(O)CCl; [CH2]OC(C)=O + O[CH]CCl; 3.716
tert-butyl: CC(=O)OCC(O)CC(C)(C)C; [CH2]OC(C)=O + CC(C)(C)C[CH]O; 3.729
methoxy: COCC(O)COC(C)=O; COC[CH]O + [CH2]OC(C)=O; 3.742
hydroxymethyl: CC(=O)OCC(O)CCO; [CH2]OC(C)=O + O[CH]CCO; 3.746
fluoro: CC(=O)OCC(O)CF; [CH2]OC(C)=O + O[CH]CF; 3.754
carbamoyl: CC(=O)OCC(O)CC(N)=O; [CH2]OC(C)=O + NC(=O)C[CH]O; 3.780
benzyl: CC(=O)OCC(O)CCc1ccccc1; [CH2]OC(C)=O + O[CH]CCc1ccccc1; 3.789
ethyl: CCCC(O)COC(C)=O; CCC[CH]O + [CH2]OC(C)=O; 3.796
hydroxy: CC(=O)OCC(O)CO; [CH2]OC(C)=O + O[CH]CO; 3.839
cyano: CC(=O)OCC(O)CC#N; [CH2]OC(C)=O + N#CC[CH]O; 3.847

4-chlorophenyl: NC(O)(CC(=O)O)c1ccc(Cl)cc1; N[C](CC(=O)O)c1ccc(Cl)cc1 + [OH]; 3.611
nitro: NC(O)(CC(=O)O)[N+](=O)[O-]; N[C](CC(=O)O)[N+](=O)[O-] + [OH]; 3.624
dimethylphosphino: CP(C)C(N)(O)CC(=O)O; CP(C)[C](N)CC(=O)O + [OH]; 3.864
H: NC(O)CC(=O)O; N[CH]CC(=O)O + [OH]; 4.125
cyanomethyl: N#CCC(N)(O)CC(=O)O; N#CC[C](N)CC(=O)O + [OH]; 4.139
allyl: C=CCC(N)(O)CC(=O)O; C=CC[C](N)CC(=O)O + [OH]; 4.153
methyl: CC(N)(O)CC(=O)O; C[C](N)CC(=O)O + [OH]; 4.168

4-aminophenyl: COC1=CC1c1ccc(N)cc1; COC1=[C]C1c1ccc(N)cc1 + [H]; 4.710
2-furyl: COC1=CC1c1ccco1; COC1=[C]C1c1ccco1 + [H]; 4.728
4-chlorophenyl: COC1=CC1c1ccc(Cl)cc1; COC1=[C]C1c1ccc(Cl)cc1 + [H]; 4.766
carbamoyl: COC1=CC1C(N)=O; COC1=[C]C1C(N)=O + [H]; 4.860
chloromethyl: COC1=CC1CCl; COC1=[C]C1CCl + [H]; 4.872
H: COC1=CC1; COC1=[C]C1 + [H]; 4.873